# Reaction enthalpies from bond strengths, calculated (isolated molecules, 298.15 K, bond dissociation enthalpies in kJ/mol, from a machine-learned potential, ±2 kJ/mol)

COC(=O)C1CCCC(CO)C1 + OO → COC(=O)O + OCC1CCCC(O)C1; broken C-C in COC(=O)C1CCCC(CO)C1 388.9, O-O in OO 209.5; formed C-O in COC(=O)O 468.3, C-O in OCC1CCCC(O)C1 402.0; ΔH 598.4 - 870.3 = -271.9 kJ/mol

CC(=O)CNC(=O)NCS(C)(=O)=O + O → CC(=O)CNO + CS(=O)(=O)CNC=O; broken N-C in CC(=O)CNC(=O)NCS(C)(=O)=O 411.5, O-H in O 496.4; formed N-O in CC(=O)CNO 261.2, C-H in CS(=O)(=O)CNC=O 400.1; ΔH 907.9 - 661.3 = 246.6 kJ/mol

Oc1cnc(S)nc1 + Br → Oc1cnc(Br)nc1 + S; broken C-S in Oc1cnc(S)nc1 365.1, Br-H in Br 364.7; formed C-Br in Oc1cnc(Br)nc1 327.3, S-H in S 380.5; ΔH 729.8 - 707.8 = 22.0 kJ/mol